# Electron affinities of radicals, computed (gas phase, 298.15 K, from a machine-learned potential, ±0.02 eV)

{"radical": "CO[C]1CCOC1=O", "anion": "CO[C-]1CCOC1=O", "electron_affinity_ev": 1.313}
{"radical": "CN(C)[CH]C(=O)CC(O)c1ccc(Cl)cc1", "anion": "CN(C)[CH-]C(=O)CC(O)c1ccc(Cl)cc1", "electron_affinity_ev": 1.855}
{"radical": "CC(=O)OCNC(=O)C([NH])C(C)=O", "anion": "CC(=O)OCNC(=O)C([NH-])C(C)=O", "electron_affinity_ev": 2.133}
{"radical": "CC(=O)OCNC(=O)[C](N)C(C)=O", "anion": "CC(=O)OCNC(=O)[C-](N)C(C)=O", "electron_affinity_ev": 2.137}
{"radical": "[NH]c1c(N)ncnc1Cl", "anion": "[NH-]c1c(N)ncnc1Cl", "electron_affinity_ev": 2.191}
{"radical": "[CH2]C(=O)OCNC(=O)C(N)C(C)=O", "anion": "[CH2-]C(=O)OCNC(=O)C(N)C(C)=O", "electron_affinity_ev": 2.343}
{"radical": "CC(C)(C)[CH]C(=O)C=CCC=O", "anion": "CC(C)(C)[CH-]C(=O)C=CCC=O", "electron_affinity_ev": 2.375}
{"radical": "C#C[CH]C(=O)F", "anion": "C#C[CH-]C(=O)F", "electron_affinity_ev": 2.495}
{"radical": "CN(C)CC(=O)[CH]C(O)c1ccc(Cl)cc1", "anion": "CN(C)CC(=O)[CH-]C(O)c1ccc(Cl)cc1", "electron_affinity_ev": 2.533}
{"radical": "[CH2]C(=O)C(N)C(=O)NCOC(C)=O", "anion": "[CH2-]C(=O)C(N)C(=O)NCOC(C)=O", "electron_affinity_ev": 2.587}
{"radical": "[NH]c1ncnc(Cl)c1N", "anion": "[NH-]c1ncnc(Cl)c1N", "electron_affinity_ev": 2.599}
{"radical": "COP(=O)([CH]C(N)=O)OC", "anion": "COP(=O)([CH-]C(N)=O)OC", "electron_affinity_ev": 2.705}
{"radical": "CC(C)(C)CC(=O)C=C[CH]C=O", "anion": "CC(C)(C)CC(=O)C=C[CH-]C=O", "electron_affinity_ev": 2.734}
{"radical": "CN(C)CC(=O)CC([O])c1ccc(Cl)cc1", "anion": "CN(C)CC(=O)CC([O-])c1ccc(Cl)cc1", "electron_affinity_ev": 2.954}
{"radical": "[NH]C(=O)N1CCN(F)CC1", "anion": "[NH-]C(=O)N1CCN(F)CC1", "electron_affinity_ev": 2.971}
{"radical": "COP(=O)(CC([NH])=O)OC", "anion": "COP(=O)(CC([NH-])=O)OC", "electron_affinity_ev": 3.199}
{"radical": "[C]#CCC(=O)F", "anion": "[C-]#CCC(=O)F", "electron_affinity_ev": 3.373}
{"radical": "CC(=O)OC[N]C(=O)C(N)C(C)=O", "anion": "CC(=O)OC[N-]C(=O)C(N)C(C)=O", "electron_affinity_ev": 3.703}